Reaction enthalpies from bond strengths, computed (isolated molecules, 298.15 K, bond dissociation enthalpies in kJ/mol, from a machine-learned potential, ±2 kJ/mol)

C=CCC(C=C)CC(C=C)C(F)(F)F + [H][H] -> C=CCC(F)(F)F + C=CCC(C)C=C
Broken: C-C in C=CCC(C=C)CC(C=C)C(F)(F)F 328, H-H in [H][H] 435
Formed: C-H in C=CCC(F)(F)F 369, C-H in C=CCC(C)C=C 428
ΔH = 763 - 797 = -34 kJ/mol

C=CCC(C=C)CC(C=C)CC=C + Cl -> C=CCl + C=CCCCC(C=C)CC=C
Broken: C-C in C=CCC(C=C)CC(C=C)CC=C 413, Cl-H in Cl 431
Formed: C-Cl in C=CCl 396, C-H in C=CCCCC(C=C)CC=C 414
ΔH = 844 - 810 = 34 kJ/mol